Enthalpies of isomers, computed (isolated molecules, 298.15 K, machine-learned potential, ±1 kJ/mol):

C10H18O3S2:

isomer,enthalpy above the lowest of these (kJ/mol)
CO[C@H]1CC[C@H](O[C@@H]2CCSC[C@H]2S)O1,0
CO[C@H]1CC[C@@H](O[C@H]2CCSC[C@H]2S)O1,7
CO[C@H]1CC[C@H](O[C@H]2CCSC[C@H]2S)O1,8
CO[C@H]1CC[C@H](O[C@H]2CCSC[C@@H]2S)O1,11

C6H8O5:

isomer,enthalpy above the lowest of these (kJ/mol)
O=C(O)C/C=C\OCC(=O)O,0
O=C(O)C/C=C/OCC(=O)O,10